Computed geometry (isolated molecules, Å, at the energy minimum)

C#CC[C@@H](O)CC(=O)CBr, C7H9BrO2

19
C#CC[C@@H](O)CC(=O)CBr
H -0.0168 1.8397 1.3688
C 0.0360 0.8578 -0.5195
H 2.3466 0.6224 0.5103
H 0.7874 -1.2566 -3.1784
H 0.6941 -1.1202 1.3351
C -1.2442 -0.5037 1.8540
Br -1.3463 -1.8989 -2.0634
O 1.8292 -0.6682 -0.9778
C -2.4369 -0.6743 1.8948
C 0.5083 0.9944 0.9247
H -0.3738 0.1156 -3.1318
C 0.7531 -0.2108 -1.3055
H 0.6054 -0.0939 2.7585
H 0.2194 1.8002 -1.0448
C 0.1912 -0.2513 1.7633
O 1.8816 1.3107 0.9998
H -1.0385 0.6721 -0.5566
H -3.4840 -0.8424 1.9419
C 0.0882 -0.6928 -2.5733

Rotational constants (GHz): 1.270, 0.622, 0.456

Nc1ccc([C@@H]2CC[C@@H](N)C2)cc1, C11H16N2

29
Nc1ccc([C@@H]2CC[C@@H](N)C2)cc1
H -2.0097 0.1258 1.8614
C -0.6061 0.9105 -1.0981
H -4.8389 2.1983 -1.2086
H 3.5827 -2.3675 1.7455
H 0.1985 -0.5969 1.8383
H 0.5522 -1.5899 -0.9858
C 2.2915 -1.8704 0.2359
H 2.7905 -0.2113 -1.0222
C -2.8778 1.7276 -0.9976
H -3.9071 1.3084 0.8370
H 0.3182 0.8117 -1.6551
H -3.9321 2.4474 -2.5718
H 2.2043 -3.2275 1.7676
C -1.9056 0.5293 0.8620
C -0.6983 0.3710 0.1873
N 2.5827 -2.3034 1.6041
C 0.7880 -1.6867 0.0760
C 0.4602 -0.3651 0.8068
N -3.9330 2.4539 -1.5650
H -1.5668 1.9965 -2.6776
C 2.8062 -0.4477 0.0439
C 1.7991 0.4260 0.8044
C -2.9823 1.1956 0.2853
H 0.2131 -2.5283 0.4646
H 3.8312 -0.3221 0.3941
H 1.6825 1.4062 0.3450
H 2.1318 0.5800 1.8285
C -1.6701 1.5793 -1.6837
H 2.6949 -2.5507 -0.5221

Rotational constants (GHz): 2.507, 0.372, 0.353

NNc1cnccc1C(F)F, C6H7F2N3

18
NNc1cnccc1C(F)F
C 1.6317 -0.2969 1.8563
H 0.2087 -1.8701 2.2225
F -1.5515 -1.9640 -1.0260
H 0.7303 1.5742 -2.4919
H -1.1626 0.0230 -1.8463
N -0.7271 0.7878 -1.3587
H -0.3369 2.6566 -1.8766
N 1.9967 0.7529 1.1245
C 1.2335 1.0853 0.0815
N -0.2499 1.7361 -2.2845
H 2.2707 -0.5496 2.6911
C -0.3079 -0.6903 0.5139
H 1.5547 1.9516 -0.4794
C 0.4857 -1.0394 1.5915
C -1.5917 -1.4034 0.2240
F -1.8032 -2.4104 1.0985
H -2.4562 -0.7399 0.2476
C 0.0750 0.3964 -0.2880

Rotational constants (GHz): 1.383, 1.058, 0.624

NS(=O)(=O)C[C@@H]1CC[C@@H](N(CC(F)(F)F)[C@@H]2CCCCS2)C1, C13H23F3N2O2S2

45
NS(=O)(=O)C[C@@H]1CC[C@@H](N(CC(F)(F)F)[C@@H]2CCCCS2)C1
O -0.5948 1.5957 -5.1640
S -1.5946 0.6745 -4.7211
F 3.5375 -2.0456 0.5306
C 1.1283 -0.2069 -0.4415
H 0.0351 -0.8777 -4.1155
C -1.4596 0.8363 4.3130
C -0.8469 -0.4842 -3.6085
C 0.3434 0.2761 1.8858
H 0.7080 -0.8151 3.7158
H -1.6055 -0.1735 4.7023
H 0.4165 -1.7755 -1.7949
H 0.7089 -2.1768 2.1586
N 1.1819 -0.4850 0.9965
H 0.9538 -2.5189 0.4584
H 2.0845 -0.5587 -0.8334
H 1.9392 1.8159 -0.6386
N -1.9853 -0.2774 -6.0081
H -2.0307 1.9650 2.5641
H 1.8670 0.4566 3.3509
F 3.2420 -1.6943 2.6329
H -1.9481 1.5275 5.0038
C 1.2986 -1.8971 1.2877
C 1.0176 1.2676 -0.8267
H -1.5741 -1.2873 -3.4885
H -1.3975 0.6077 -1.8609
H 0.4595 1.1167 5.2435
C 0.8057 0.2033 3.3351
S -1.4388 -0.2033 1.7390
H -2.9864 -0.3398 -6.1240
C -0.4964 0.1446 -2.2691
H -0.8034 -1.2677 -0.6322
C -2.1274 0.9495 2.9538
C 0.0289 1.1533 4.2423
H -1.5186 0.0444 -6.8435
C 2.7282 -2.3075 1.5649
F 2.7916 -3.6275 1.7936
H 0.1592 2.1793 3.8838
H 1.4507 0.8481 -2.9072
H 0.4036 1.3189 1.5788
C 0.0079 -0.9122 -1.2652
C 0.6152 1.1989 -2.2946
H 0.2880 2.1525 -2.7007
O -2.8104 1.1310 -4.1232
H -3.1895 0.7152 3.0082
H 0.2071 1.7537 -0.2818

Rotational constants (GHz): 0.339, 0.119, 0.097

C#CC[C@@H]1C=CCC[C@H]1C(N)=O, C10H13NO

25
C#CC[C@@H]1C=CCC[C@H]1C(N)=O
H -2.0445 -0.3677 1.8116
N -2.6134 -0.1461 1.0149
C -0.5466 0.4568 -0.1095
H 2.3778 -1.2031 -0.9427
H -0.1773 -0.9032 -1.7120
H -0.4055 1.5808 -1.9213
H 1.4232 2.5221 0.3353
C 0.5741 -1.7540 2.6761
C -0.1950 1.7366 -0.8626
C 0.3345 -1.8929 1.5020
H -0.2395 0.5635 0.9348
H 3.2244 1.0372 -0.8627
C 1.2752 2.0801 -0.6551
H -3.5683 -0.4572 0.9988
H -1.0172 -2.3492 -0.0216
C 1.6871 -0.3751 -0.8263
C 0.0194 -2.0236 0.0796
C -2.0335 0.1754 -0.1742
H -0.8308 2.5566 -0.5282
C 2.1562 0.8731 -0.7906
H 1.5863 2.8409 -1.3731
H 0.6409 -2.8087 -0.3538
C 0.2278 -0.7206 -0.7113
O -2.6625 0.2305 -1.2151
H 0.8072 -1.6521 3.7069

Rotational constants (GHz): 1.042, 0.961, 0.625

C=C[C@@H](OC/C=C\N)c1ccc(Cl)cc1, C12H14ClNO

29
C=C[C@@H](OC/C=C\N)c1ccc(Cl)cc1
H 2.0510 -2.6117 -2.6292
H -2.4480 2.0894 0.5194
C 1.3989 0.0707 2.2302
N 0.8052 2.3692 2.6944
C -0.0622 -2.9091 -2.4614
O -0.7310 0.5255 1.0879
C -0.1094 -0.5535 -0.9935
C 1.0889 -1.0472 -1.4953
H -2.1810 -2.9919 -2.1497
C -1.2727 -2.4389 -1.9618
H 2.0100 -0.5133 -1.3002
H -2.5463 3.1175 -1.0206
H 2.7330 1.5886 2.8079
C 1.1220 -2.2250 -2.2377
H 0.0155 -1.3706 1.4671
C 0.0013 -0.3787 1.9247
C 1.7098 1.3317 2.5687
H -0.5287 2.0657 -1.8710
C -0.9268 1.7889 -0.9017
H -0.6024 -0.4350 2.8317
C -0.1463 0.7271 -0.1851
H 0.8872 1.0737 -0.0608
C -2.0347 2.3643 -0.4396
H 1.1854 3.2952 2.6276
C -1.2889 -1.2588 -1.2330
H -0.0625 2.2442 2.1960
H 2.1914 -0.6621 2.2030
H -2.2218 -0.8773 -0.8399
Cl -0.0367 -4.3785 -3.3784

Rotational constants (GHz): 1.092, 0.261, 0.232